Calculated geometry and vibrations (gas phase, Å, at the energy minimum)

NC[C@H]1C=CC=CC1=O, C7H9NO

18
C7H9NO
N -1.0917 -0.4583 -2.4147
C -1.1450 0.1775 -1.1190
C 0.2357 0.5694 -0.4835
C -0.0255 1.3633 0.7512
C 0.1177 0.8375 1.9767
C 0.6138 -0.5189 2.1455
C 1.0148 -1.2670 1.0978
C 0.9977 -0.7158 -0.2605
O 1.5238 -1.3011 -1.1958
H -0.7298 0.1855 -3.1054
H -0.4488 -1.2409 -2.3980
H -1.7386 1.0878 -1.1986
H -1.6608 -0.4786 -0.4158
H 0.7715 1.1591 -1.2296
H -0.4036 2.3704 0.6269
H -0.1266 1.4142 2.8570
H 0.6758 -0.9224 3.1475
H 1.4197 -2.2616 1.2184

Frequencies (harmonic, cm-1): 64, 147, 183, 194, 288, 364, 398, 456, 469, 525, 593, 682, 744, 761, 833, 864, 899, 969, 978, 984, 990, 1008, 1038, 1117, 1144, 1168, 1189, 1262, 1280, 1341, 1375, 1404, 1416, 1451, 1498, 1604, 1677, 1683, 1712, 3045, 3064, 3099, 3170, 3180, 3202, 3208, 3500, 3581
Zero-point energy: 394 kJ/mol
Entropy at 298.15 K (vibrations below 60 cm^-1 counted as 60): 372.4 J/(mol K)
Rotational constants (GHz): 2.655, 1.491, 1.093

C[S@](=O)COC(=O)OCCc1ccccc1, C11H14O4S

30
C11H14O4S
C -0.4387 0.2850 -4.7924
S -0.6923 0.7534 -3.0768
O 0.5926 0.5562 -2.3680
C -1.7089 -0.7094 -2.6943
O -1.9576 -0.6773 -1.3076
C -1.1818 -1.5005 -0.5667
O -0.4806 -2.3735 -0.9974
O -1.3762 -1.1799 0.7002
C -0.5704 -1.9168 1.6417
C 0.8592 -1.4016 1.6711
C 0.9418 0.0604 2.0162
C 0.8945 0.4798 3.3458
C 0.9322 1.8319 3.6662
C 1.0172 2.7833 2.6547
C 1.0656 2.3734 1.3272
C 1.0291 1.0196 1.0082
H 0.0610 -0.6812 -4.8233
H 0.1937 1.0476 -5.2382
H -1.3983 0.2539 -5.3073
H -2.6599 -0.6256 -3.2165
H -1.1584 -1.6060 -2.9744
H -1.0675 -1.7521 2.5937
H -0.6003 -2.9728 1.3812
H 1.3988 -1.9968 2.4109
H 1.3202 -1.5892 0.7021
H 0.8351 -0.2580 4.1370
H 0.9005 2.1417 4.7015
H 1.0500 3.8353 2.9011
H 1.1344 3.1049 0.5342
H 1.0649 0.7143 -0.0304

Frequencies (harmonic, cm-1): 20, 35, 49, 54, 62, 89, 112, 128, 195, 212, 237, 259, 295, 345, 362, 364, 390, 413, 448, 500, 554, 589, 628, 680, 692, 710, 716, 763, 781, 793, 866, 870, 915, 938, 950, 950, 980, 994, 1004, 1013, 1018, 1035, 1050, 1074, 1116, 1118, 1170, 1172, 1203, 1231, 1242, 1270, 1293, 1307, 1331, 1334, 1345, 1366, 1383, 1421, 1450, 1458, 1477, 1486, 1492, 1497, 1536, 1633, 1655, 1815, 3043, 3048, 3067, 3081, 3109, 3145, 3147, 3150, 3160, 3162, 3175, 3183, 3194, 3205
Zero-point energy: 627 kJ/mol
Entropy at 298.15 K (vibrations below 60 cm^-1 counted as 60): 539.5 J/(mol K)
Rotational constants (GHz): 0.778, 0.293, 0.234

CC(C)C(=O)C(=O)N(C)C, C7H13NO2

23
C7H13NO2
C -0.1326 2.8810 -1.1967
C 0.0275 1.3736 -1.2572
C -1.2742 0.6689 -1.6514
C 0.4853 0.8154 0.0677
O 0.6025 1.4690 1.0804
C 0.8982 -0.6610 0.0375
O 1.6499 -1.0054 -0.8661
N 0.4603 -1.4783 1.0175
C -0.4406 -1.0922 2.0848
C 0.9776 -2.8308 1.0833
H -0.4505 3.2605 -2.1666
H -0.8799 3.1604 -0.4549
H 0.8015 3.3663 -0.9219
H 0.7943 1.0937 -1.9822
H -1.6002 1.0137 -2.6311
H -2.0655 0.8957 -0.9351
H -1.1468 -0.4121 -1.7009
H -1.1908 -1.8734 2.2070
H -0.9389 -0.1586 1.8566
H 0.0992 -0.9741 3.0252
H 0.1542 -3.5450 1.0719
H 1.5468 -2.9685 2.0038
H 1.6226 -2.9987 0.2284

Frequencies (harmonic, cm-1): 38, 47, 79, 89, 123, 180, 192, 209, 228, 248, 298, 312, 356, 389, 414, 438, 618, 654, 749, 796, 869, 932, 941, 980, 1052, 1089, 1105, 1132, 1154, 1180, 1201, 1238, 1306, 1329, 1375, 1406, 1425, 1438, 1460, 1484, 1491, 1493, 1496, 1509, 1511, 1512, 1516, 1556, 1705, 1760, 3033, 3033, 3038, 3047, 3065, 3094, 3098, 3110, 3122, 3124, 3133, 3175, 3184
Zero-point energy: 517 kJ/mol
Entropy at 298.15 K (vibrations below 60 cm^-1 counted as 60): 457.8 J/(mol K)
Rotational constants (GHz): 2.307, 0.856, 0.781

C[C@H](N)O, C2H7NO

11
C2H7NO
C -0.6415 -0.9006 0.6633
C 0.2738 0.2034 0.1924
N -0.4462 1.1232 -0.6491
O 1.3704 -0.4496 -0.4514
H -0.1007 -1.5870 1.3095
H -1.4876 -0.4814 1.2008
H -1.0088 -1.4589 -0.1978
H 0.6488 0.7750 1.0449
H 0.1322 1.9050 -0.9245
H -0.7552 0.6539 -1.4907
H 2.0147 0.2170 -0.6972

Frequencies (harmonic, cm-1): 225, 279, 331, 408, 452, 528, 830, 876, 959, 1012, 1120, 1127, 1251, 1291, 1392, 1409, 1481, 1496, 1501, 1664, 3040, 3053, 3134, 3156, 3506, 3597, 3840
Zero-point energy: 257 kJ/mol
Entropy at 298.15 K (vibrations below 60 cm^-1 counted as 60): 294.3 J/(mol K)
Rotational constants (GHz): 8.978, 8.565, 4.999

O=S(=O)(Nc1nc2c([nH]1)CCCC2)c1c[nH]cn1, C10H13N5O2S

31
C10H13N5O2S
O -2.4667 2.1709 0.9841
S -3.0904 1.3591 -0.0147
O -4.4965 1.3418 -0.1992
N -2.6627 -0.1940 0.3066
C -1.3173 -0.5362 0.5032
N -0.7455 -1.5909 -0.0134
C 0.5377 -1.5689 0.5106
C 0.7104 -0.4906 1.3242
N -0.5031 0.1730 1.3223
C 1.9490 -0.1179 2.0590
C 2.8791 -1.3368 2.0509
C 2.9552 -1.9872 0.6679
C 1.6064 -2.5693 0.2333
C -2.3031 1.7551 -1.5132
C -1.3188 2.6865 -1.6929
N -1.0169 2.6077 -3.0240
C -1.8116 1.6431 -3.5706
N -2.6045 1.1032 -2.6822
H -3.1493 -0.8606 -0.2794
H -0.7643 1.0273 1.7846
H 2.4437 0.7326 1.5802
H 1.7259 0.1798 3.0853
H 3.8742 -1.0404 2.3830
H 2.5042 -2.0712 2.7680
H 3.2708 -1.2346 -0.0598
H 3.7145 -2.7695 0.6692
H 1.4040 -3.4955 0.7779
H 1.6192 -2.8241 -0.8267
H -0.8436 3.3663 -1.0117
H -0.3347 3.1609 -3.5099
H -1.7652 1.3806 -4.6127

Frequencies (harmonic, cm-1): 22, 29, 48, 76, 110, 136, 169, 206, 226, 244, 291, 309, 320, 354, 380, 418, 442, 467, 498, 543, 558, 567, 579, 652, 659, 670, 678, 696, 707, 728, 799, 814, 837, 855, 863, 915, 928, 945, 954, 966, 977, 1050, 1085, 1086, 1105, 1126, 1159, 1173, 1181, 1189, 1223, 1240, 1266, 1273, 1276, 1302, 1325, 1351, 1355, 1371, 1380, 1399, 1432, 1450, 1462, 1486, 1493, 1500, 1508, 1528, 1530, 1565, 1598, 1661, 3014, 3024, 3029, 3035, 3064, 3081, 3087, 3090, 3269, 3298, 3566, 3641, 3668
Zero-point energy: 644 kJ/mol
Entropy at 298.15 K (vibrations below 60 cm^-1 counted as 60): 519.7 J/(mol K)
Rotational constants (GHz): 0.715, 0.240, 0.216

C=CC(=O)OCCOC, C6H10O3

19
C6H10O3
C 0.3299 3.7342 -0.6140
C 0.3652 2.7256 0.2549
C 0.8467 1.3903 -0.1664
O 1.2394 1.1038 -1.2714
O 0.7902 0.5253 0.8598
C 1.2275 -0.8087 0.5679
C 0.1539 -1.6161 -0.1118
O -0.9007 -1.8282 0.7958
C -1.9617 -2.5300 0.1919
H 0.6548 3.5832 -1.6340
H -0.0179 4.7130 -0.3203
H 0.0492 2.8310 1.2821
H 1.4645 -1.2425 1.5354
H 2.1150 -0.7692 -0.0603
H 0.5864 -2.5740 -0.4291
H -0.2014 -1.0939 -1.0057
H -1.6387 -3.5196 -0.1462
H -2.3595 -1.9804 -0.6664
H -2.7428 -2.6440 0.9377

Frequencies (harmonic, cm-1): 43, 71, 89, 96, 158, 211, 236, 272, 334, 379, 482, 513, 567, 672, 826, 842, 889, 930, 990, 1015, 1063, 1081, 1085, 1139, 1179, 1192, 1230, 1243, 1280, 1328, 1338, 1405, 1438, 1449, 1482, 1483, 1501, 1510, 1524, 1684, 1779, 2983, 2996, 3041, 3052, 3087, 3143, 3151, 3158, 3211, 3258
Zero-point energy: 413 kJ/mol
Entropy at 298.15 K (vibrations below 60 cm^-1 counted as 60): 417.3 J/(mol K)
Rotational constants (GHz): 3.446, 0.766, 0.726